Calculated dissociation curves (gas phase, molecules kept rigid in the shapes that they have in contact, zero with the same shapes far apart, ±0.004 eV)

OCN=C=S and CC(=O)O (acetic acid), S···H

distance (Å)  interaction energy (eV)
1.97          -0.358
2.17          -0.529
2.37          -0.570
2.57          -0.544
2.77          -0.489
3.07          -0.391
3.37          -0.301
3.87          -0.189
4.37          -0.120
5.37          -0.051
6.37          -0.024
8.37          -0.008

CP(C)C=S and c1cc[nH]c1 (pyrrole), S···N

distance (Å)  interaction energy (eV)
3.06          -0.155
3.26          -0.265
3.46          -0.290
3.66          -0.276
3.86          -0.245
4.16          -0.193
4.46          -0.147
4.96          -0.094
5.46          -0.061
6.46          -0.028
7.46          -0.015
9.46          -0.006